Calculated deprotonation enthalpies (gas phase, 298.15 K, from a machine-learned potential, ±0.5 kcal/mol)

NC(=O)C(N)C(=O)O

ion formed: atom; deprotonation enthalpy (kcal/mol)
NC(=O)C(N)C(=O)[O-]: O; 330.6
NC(=O)[C-](N)C(=O)O: C; 340.6

NC(Br)C(=O)O

NC(Br)C(=O)[O-]: O; 331.8
N[C-](Br)C(=O)O: C; 362.7

NC(C(=O)O)C(F)F

NC(C(=O)[O-])C(F)F: O; 332.7
N[C-](C(=O)O)C(F)F: C; 350.8